**Computed electron affinities of radicals (gas phase, 298.15 K, ±0.4 kcal/mol)**

radical	anion	electron affinity (kcal/mol)
[N-]=[N+]=NC(=O)[CH][SiH3]	[N-]=[N+]=NC(=O)[CH-][SiH3]	65.1
[C]#CCC(=O)NC	[C-]#CCC(=O)NC	79.7
C#C[CH]C(=O)NC	C#C[CH-]C(=O)NC	43.4
C#CCC(=O)[N]C	C#CCC(=O)[N-]C	64.7